Conformers, computed (gas phase, atoms numbered as in the SMILES, hydrogens last, from a machine-learned potential, ±0.4 kJ/mol):

**Cc1c(N)cncc1NC(=O)N[C@H]1C[C@H]2[C@@H](OC[C@@H]2N)[C@H]1/C=N\O**

conformer	shape	ΔE (kJ/mol)
1	C2-C3-N4-H28 -163°; C7-C8-N9-C10 -81°; C8-N9-C10-O11 -148°; N9-C10-N12-C13 -165°; C10-N12-C13-C14 -47°	0.0
2	C2-C3-N4-H28 35°; C7-C8-N9-C10 118°; C8-N9-C10-O11 11°; N9-C10-N12-C13 -170°; C10-N12-C13-C14 -52°	6.0
3	C2-C3-N4-H28 -165°; C7-C8-N9-C10 -120°; C8-N9-C10-O11 -10°; N9-C10-N12-C13 168°; C10-N12-C13-C14 136°	12.4
4	C2-C3-N4-H28 -43°; C7-C8-N9-C10 25°; C8-N9-C10-O11 0°; N9-C10-N12-C13 171°; C10-N12-C13-C14 71°; hydrogen bond N12-H···O24 2.06 Å	15.4
5	C2-C3-N4-H28 -170°; C7-C8-N9-C10 -26°; C8-N9-C10-O11 -4°; N9-C10-N12-C13 -171°; C10-N12-C13-C14 -54°	18.7

**Cc1c(N)nc(C#CN)c(C[C@H]2NCC[C@H]3CCC[C@H]32)c1F**

conformer	shape	ΔE (kJ/mol)
1	C2-C3-N4-H26 165°; C6-C10-C11-C12 -76°; C10-C11-C12-N13 159°; C11 on C12 equatorial; C17 on C16 equatorial; C19 on C20 axial	0.0
2	C2-C3-N4-H26 -31°; C6-C10-C11-C12 -76°; C10-C11-C12-N13 160°; C11 on C12 equatorial; C17 on C16 equatorial; C19 on C20 axial	0.4
3	C2-C3-N4-H26 32°; C6-C10-C11-C12 83°; C10-C11-C12-N13 61°; C11 on C12 equatorial; C17 on C16 equatorial; C19 on C20 axial	1.3
4	C2-C3-N4-H26 -166°; C6-C10-C11-C12 83°; C10-C11-C12-N13 61°; C11 on C12 equatorial; C17 on C16 equatorial; C19 on C20 axial	1.4
5	C2-C3-N4-H26 -33°; C6-C10-C11-C12 -98°; C10-C11-C12-N13 53°; C11 on C12 equatorial; C17 on C16 equatorial; C19 on C20 axial	2.0

**Cc1c(N)nc(C#CN)c(C[C@H]2NCC[C@H]3CCC[C@@H]32)c1F**

conformer	shape	ΔE (kJ/mol)
1	C2-C3-N4-H26 166°; C6-C10-C11-C12 -98°; C10-C11-C12-N13 70°; C11 on C12 equatorial; C17 on C16 equatorial; C19 on C20 equatorial	0.0
2	C2-C3-N4-H26 166°; C6-C10-C11-C12 78°; C10-C11-C12-N13 66°; C11 on C12 equatorial; C17 on C16 equatorial; C19 on C20 equatorial	1.5
3	C2-C3-N4-H26 32°; C6-C10-C11-C12 108°; C10-C11-C12-N13 173°; C11 on C12 equatorial; C17 on C16 equatorial; C19 on C20 equatorial	3.0
4	C2-C3-N4-H26 31°; C6-C10-C11-C12 -73°; C10-C11-C12-N13 163°; C11 on C12 equatorial; C17 on C16 equatorial; C19 on C20 equatorial	4.6
5	C2-C3-N4-H26 166°; C6-C10-C11-C12 -99°; C10-C11-C12-N13 57°; C11 on C12 equatorial; C17 on C16 equatorial; C19 on C20 equatorial	8.6

**Cc1c(N)nc(C#CN)c(C[C@H]2NCC[C@@H]3CCC[C@H]32)c1F**

conformer	shape	ΔE (kJ/mol)
1	C2-C3-N4-H26 32°; C6-C10-C11-C12 80°; C10-C11-C12-N13 65°; C11 on C12 axial; C17 on C16 equatorial; C19 on C20 equatorial	0.0
2	C2-C3-N4-H26 30°; C6-C10-C11-C12 -68°; C10-C11-C12-N13 139°; C11 on C12 axial; C17 on C16 equatorial; C19 on C20 equatorial	1.7
3	C2-C3-N4-H26 -32°; C6-C10-C11-C12 -117°; C10-C11-C12-N13 39°; C11 on C12 axial; C17 on C16 equatorial; C19 on C20 equatorial	7.5
4	C2-C3-N4-H26 164°; C6-C10-C11-C12 -98°; C10-C11-C12-N13 -42°; C11 on C12 axial; C17 on C16 equatorial; C19 on C20 equatorial	18.8
5	C2-C3-N4-H26 -166°; C6-C10-C11-C12 -102°; C10-C11-C12-N13 60°	21.2

**Cc1c(/N=C/C[C@H](CF)c2nn[nH]n2)cc(O)c(Cl)c1S(C)(=O)=O**

conformer	shape	ΔE (kJ/mol)
1	C2-C3-N4-C5 -128°; N4-C5-C6-C7 -112°; C5-C6-C7-C8 -179°; C6-C7-C8-F9 60°; C6-C7-C10-N11 -101°	0.0
2	C2-C3-N4-C5 128°; N4-C5-C6-C7 -7°; C5-C6-C7-C8 -71°; C6-C7-C8-F9 -59°; C6-C7-C10-N11 -16°	1.8
3	C2-C3-N4-C5 -126°; N4-C5-C6-C7 -114°; C5-C6-C7-C8 178°; C6-C7-C8-F9 175°; C6-C7-C10-N11 -100°	2.6
4	C2-C3-N4-C5 -130°; N4-C5-C6-C7 128°; C5-C6-C7-C8 -62°; C6-C7-C8-F9 68°; C6-C7-C10-N11 -100°	7.3
5	C2-C3-N4-C5 -129°; N4-C5-C6-C7 -111°; C5-C6-C7-C8 58°; C6-C7-C8-F9 172°; C6-C7-C10-N11 72°	7.6

**Cc1c(/N=N/[C@H]2NCC[C@H]3CSCC[C@H]32)noc1Cl**

conformer	shape	ΔE (kJ/mol)
1	C2-C3-N4-N5 -6°; N4-N5-C6-N7 114°; N5 on C6 axial; C11 on C10 axial; C14 on C15 equatorial; C9 on C10 equatorial; C6 on C15 axial	0.0
2	C2-C3-N4-N5 -5°; N4-N5-C6-N7 110°	27.2
3	C2-C3-N4-N5 -3°; N4-N5-C6-N7 152°	29.7
4	C2-C3-N4-N5 5°; N4-N5-C6-N7 142°	34.6
5	C2-C3-N4-N5 -2°; N4-N5-C6-N7 -11°	37.9